Bond lengths and angles, calculated (isolated molecules, atoms numbered as in the SMILES, hydrogens last):

N#Cc1ccc(C[P@H]F)cc1:

bond,length (Å)
N1#C2,1.158
C2-C3,1.434
C3:C4,1.395
C4:C5,1.387
C5:C6,1.396
C6-C7,1.497
C7-P8,1.842
P8-F9,1.602
C6:C10,1.396
C10:C11,1.386
C11:C3,1.396

angle,value (degrees)
N1-C2-C3,179.9
C2-C3-C4,120.0
C2-C3-C11,120.0
C4-C3-C11,120.0
C3-C4-C5,119.8
C4-C5-C6,120.8
C5-C6-C7,120.6
C5-C6-C10,118.9
C7-C6-C10,120.6
C6-C7-P8,114.9
C7-P8-F9,99.4
C6-C10-C11,120.9
C10-C11-C3,119.6

C#Cc1ncc(C[C@H]2C[C@H](C#N)C[C@H](NC(C)=O)N2)nc1F:

bond,length (Å)
C1#C2,1.205
C2-C3,1.427
C3:N4,1.334
N4:C5,1.332
C5:C6,1.392
C6-C7,1.499
C7-C8,1.528
C8-C9,1.519
C9-C10,1.539
C10-C11,1.470
C11#N12,1.157
C10-C13,1.542
C13-C14,1.525
C14-N15,1.467
N15-C16,1.359
C16-C17,1.507
C16=O18,1.224
C14-N19,1.446
C6:N20,1.341
N20:C21,1.304
C21-F22,1.322
C21:C3,1.402
N19-C8,1.454

angle,value (degrees)
C1-C2-C3,178.5
C2-C3-N4,119.6
C2-C3-C21,121.2
N4-C3-C21,119.2
C3-N4-C5,117.1
N4-C5-C6,122.8
C5-C6-C7,121.5
C5-C6-N20,120.2
C7-C6-N20,118.0
C6-C7-C8,108.7
C7-C8-C9,114.0
C7-C8-N19,109.6
C9-C8-N19,107.5
C8-C9-C10,109.5

C#Cc1ncc(C[C@H]2C[C@H](C#N)C[C@@H](NC(C)=O)N2)nc1F:

bond,length (Å)
C1#C2,1.205
C2-C3,1.427
C3:N4,1.333
N4:C5,1.334
C5:C6,1.390
C6-C7,1.496
C7-C8,1.527
C8-C9,1.521
C9-C10,1.534
C10-C11,1.469
C11#N12,1.156
C10-C13,1.532
C13-C14,1.518
C14-N15,1.443
N15-C16,1.363
C16-C17,1.507
C16=O18,1.219
C14-N19,1.461
C6:N20,1.343
N20:C21,1.302
C21-F22,1.324
C21:C3,1.404
N19-C8,1.463

angle,value (degrees)
C1-C2-C3,178.5
C2-C3-N4,119.7
C2-C3-C21,121.2
N4-C3-C21,119.1
C3-N4-C5,117.1
N4-C5-C6,122.8
C5-C6-C7,122.6
C5-C6-N20,120.2
C7-C6-N20,117.2
C6-C7-C8,112.1
C7-C8-C9,111.7
C7-C8-N19,108.3
C9-C8-N19,108.6
C8-C9-C10,111.1